## Computed electron affinities of radicals (isolated molecules, 298.15 K, ±2 kJ/mol)

radical	anion	electron affinity (kJ/mol)
N#C[C]1CCCCC1O	N#C[C-]1CCCCC1O	162.8
N#CC1CCCCC1[O]	N#CC1CCCCC1[O-]	252.9
CC([CH]C(N)=O)CC(F)(F)F	CC([CH-]C(N)=O)CC(F)(F)F	180.7
CC(CC([NH])=O)CC(F)(F)F	CC(CC([NH-])=O)CC(F)(F)F	304.1